Ladder of single atoms of B and N, B7N9, computed

Start (Å):
B 0.02 1.31 0.01
N -0.02 2.70 0.03
B 0.02 4.01 -0.01
N -0.09 5.33 0.07
N 0.03 6.74 -0.08
B 0.03 8.09 -0.06
B 2.81 -0.12 -0.03
B 2.84 1.40 -0.05
N 2.93 2.78 0.12
N 2.74 4.12 0.09
B 2.89 5.39 0.01
N 2.80 6.69 -0.03
N 2.91 8.00 -0.12
N 1.44 1.58 0.06
N 1.43 4.19 -0.12
B 1.34 6.80 -0.02

Relaxed: B7N9
Energy released: 498 kcal/mol, ±2%

Relaxed positions (Å):
B 0.52 1.93 0.20
N -0.32 2.88 0.23
B -0.01 4.27 0.17
N -1.07 5.27 -0.24
N -0.58 6.40 -0.42
B 0.14 7.43 -0.68
B 2.51 0.03 0.17
B 3.00 1.64 0.07
N 3.45 2.86 -0.03
N 3.77 4.07 -0.13
B 2.59 4.94 0.06
N 2.68 6.49 -0.22
N 2.86 7.56 0.53
N 1.58 1.01 0.14
N 1.32 4.70 0.35
B 1.70 7.51 -0.33

Heated to 2200 K, 1.5 ps at each temperature: B5N5 and B2N4

Snake of single atoms of C and N, C4N8

Start (Å):
N -0.09 -0.05 -0.02
N 0.74 1.11 -0.01
C 1.81 1.94 -0.01
N 2.93 1.02 0.00
N 3.64 -0.16 0.06
C 4.55 -1.34 -0.02
C 5.61 -1.88 -0.07
N 6.63 -0.85 0.07
N 7.41 0.47 0.01
C 8.24 1.49 0.06
N 9.53 1.77 0.02
N 10.29 0.59 -0.00

Relaxed: C4N4 and 2 N2
Energy released: 1839 kJ/mol, ±2%

Relaxed positions (Å):
N -1.51 -0.94 -0.07
N -0.41 -0.97 -0.09
C 1.48 1.83 -0.04
N 2.29 0.97 -0.01
N 2.98 -0.18 0.01
C 4.23 -0.09 0.04
C 5.49 -0.17 0.07
N 6.72 -0.41 0.10
N 7.54 0.65 0.11
C 8.44 1.41 0.13
N 12.25 1.51 -0.17
N 11.81 0.51 -0.02